Calculated conformers (gas phase, atoms numbered as in the SMILES, hydrogens last, ±0.1 kcal/mol):

CC(C)/C=C/C=C\C=C/CN:

| conformer | shape | ΔE (kcal/mol) |
| --- | --- | --- |
| 1 | C1-C2-C4-C5 -120°; C4-C5-C6-C7 179°; C6-C7-C8-C9 179°; C8-C9-C10-N11 116°; C9-C10-N11-H27 62° | 0.00 |
| 2 | C1-C2-C4-C5 -119°; C4-C5-C6-C7 -180°; C6-C7-C8-C9 -180°; C8-C9-C10-N11 -124°; C9-C10-N11-H27 65° | 0.02 |
| 3 | C1-C2-C4-C5 -118°; C4-C5-C6-C7 -179°; C6-C7-C8-C9 -177°; C8-C9-C10-N11 -69°; C9-C10-N11-H27 -169° | 1.30 |
| 4 | C1-C2-C4-C5 119°; C4-C5-C6-C7 -180°; C6-C7-C8-C9 -179°; C8-C9-C10-N11 -127°; C9-C10-N11-H27 -175° | 1.43 |
| 5 | C1-C2-C4-C5 -121°; C4-C5-C6-C7 -179°; C6-C7-C8-C9 -178°; C8-C9-C10-N11 -125°; C9-C10-N11-H27 -173° | 1.68 |

CC(C)/C=C/C=N:

| conformer | shape | ΔE (kcal/mol) |
| --- | --- | --- |
| 1 | C1-C2-C4-C5 -119°; C4-C5-C6-N7 -180° | 0.00 |
| 2 | C1-C2-C4-C5 4°; C4-C5-C6-N7 -179° | 0.19 |
| 3 | C1-C2-C4-C5 -119°; C4-C5-C6-N7 180° | 0.71 |
| 4 | C1-C2-C4-C5 -4°; C4-C5-C6-N7 179° | 0.90 |
| 5 | C1-C2-C4-C5 2°; C4-C5-C6-N7 4° | 2.94 |

CC(C)/C=C\C=N:

| conformer | shape | ΔE (kcal/mol) |
| --- | --- | --- |
| 1 | C1-C2-C4-C5 -119°; C4-C5-C6-N7 -179° | 0.00 |
| 2 | C1-C2-C4-C5 -143°; C4-C5-C6-N7 -21° | 1.88 |
| 3 | C1-C2-C4-C5 64°; C4-C5-C6-N7 180° | 3.21 |
| 4 | C1-C2-C4-C5 7°; C4-C5-C6-N7 178° | 3.40 |
| 5 | C1-C2-C4-C5 -64°; C4-C5-C6-N7 -180° | 3.61 |

C1CCC[C@H](O[C@]23CCCC[C@H]2CCN3)NCC1:

| conformer | shape | ΔE (kcal/mol) |
| --- | --- | --- |
| 1 | C4-C5-O6-C7 121°; C5-O6-C7-C8 -69° | 0.00 |
| 2 | C4-C5-O6-C7 173°; C5-O6-C7-C8 -45°; hydrogen bond N16-H···N15 2.04 Å | 1.40 |
| 3 | C4-C5-O6-C7 151°; C5-O6-C7-C8 131° | 1.58 |
| 4 | C4-C5-O6-C7 137°; C5-O6-C7-C8 -77° | 1.65 |
| 5 | C4-C5-O6-C7 125°; C5-O6-C7-C8 178° | 1.65 |